Calculated conformers (isolated molecules, atoms numbered as in the SMILES, hydrogens last, from a machine-learned potential, ±0.4 kJ/mol)

CC(=O)[C@@H]1C=C([C@@H]2CO2)C1

conformer: shape, relative energy (kJ/mol)
- 1: C1-C2-C4-C5 -85°; C5-C6-C7-C8 -153°, 0.00
- 2: C1-C2-C4-C5 -180°; C5-C6-C7-C8 -150°, 1.00
- 3: C1-C2-C4-C5 63°; C5-C6-C7-C8 -150°, 2.48
- 4: C1-C2-C4-C5 -76°; C5-C6-C7-C8 67°, 4.09
- 5: C1-C2-C4-C5 33°; C5-C6-C7-C8 -27°, 7.77

CC(=O)[C@@H]1C=C(C=O)C1

- 1: C1-C2-C4-C5 176°; C5-C6-C7-O8 179°, 0.00
- 2: C1-C2-C4-C5 -82°; C5-C6-C7-O8 177°, 1.69
- 3: C1-C2-C4-C5 -12°; C5-C6-C7-O8 178°, 6.24
- 4: C1-C2-C4-C5 -76°; C5-C6-C7-O8 2°, 8.59

CC(=O)[C@@H]1C=C(F)C1

- 1: C1-C2-C4-C5 -81°, 0.00
- 2: C1-C2-C4-C5 -75°, 0.10
- 3: C1-C2-C4-C5 59°, 0.96

CC(=O)[C@@H]1C=C([S@@](C)=O)C1

- 1: C1-C2-C4-C5 -79°; C5-C6-S7-C8 -119°, 0.00
- 2: C1-C2-C4-C5 31°; C5-C6-S7-C8 -121°, 3.41
- 3: C1-C2-C4-C5 178°; C5-C6-S7-C8 18°, 7.11
- 4: C1-C2-C4-C5 -84°; C5-C6-S7-C8 16°, 8.79

CC(=O)[C@@H]1C=C([S@](C)=O)C1

- 1: C1-C2-C4-C5 -78°; C5-C6-S7-C8 122°, 0.00
- 2: C1-C2-C4-C5 -63°; C5-C6-S7-C8 122°, 0.20
- 3: C1-C2-C4-C5 -85°; C5-C6-S7-C8 -123°, 1.78
- 4: C1-C2-C4-C5 61°; C5-C6-S7-C8 119°, 3.55

CC(=O)CC1=C[C@@H](C#N)C1

- 1: C1-C2-C4-C5 -178°; C2-C4-C5-C6 119°, 0.00
- 2: C1-C2-C4-C5 88°; C2-C4-C5-C6 -118°, 1.80
- 3: C1-C2-C4-C5 77°; C2-C4-C5-C6 -120°, 1.92
- 4: C1-C2-C4-C5 -89°; C2-C4-C5-C6 113°, 2.31
- 5: C1-C2-C4-C5 168°; C2-C4-C5-C6 -124°, 2.83